# Conformers (calculated, isolated molecules, atoms numbered as in the SMILES, hydrogens last, ±0.4 kJ/mol)

## C=CC/N=C\CC(C)C

conformer	shape	relative energy (kJ/mol)
1	C1-C2-C3-N4 8°; C2-C3-N4-C5 -88°; N4-C5-C6-C7 -113°; C5-C6-C7-C8 67°	0.00
2	C1-C2-C3-N4 0°; C2-C3-N4-C5 179°; N4-C5-C6-C7 -115°; C5-C6-C7-C8 67°	1.89
3	C1-C2-C3-N4 130°; C2-C3-N4-C5 -98°; N4-C5-C6-C7 -90°; C5-C6-C7-C8 -60°	3.06
4	C1-C2-C3-N4 -117°; C2-C3-N4-C5 -87°; N4-C5-C6-C7 -113°; C5-C6-C7-C8 68°	3.64
5	C1-C2-C3-N4 -116°; C2-C3-N4-C5 -91°; N4-C5-C6-C7 133°; C5-C6-C7-C8 171°	3.74

## CCO[C@H]1CC[C@@H](CCCc2nnn(C)c2OC)C1

conformer	shape	relative energy (kJ/mol)
1	C1-C2-O3-C4 179°; C2-O3-C4-C5 79°; C6-C7-C8-C9 179°; C7-C8-C9-C10 60°; C8-C9-C10-C11 56°	0.00
2	C1-C2-O3-C4 177°; C2-O3-C4-C5 71°; C6-C7-C8-C9 -64°; C7-C8-C9-C10 178°; C8-C9-C10-C11 -67°	2.05
3	C1-C2-O3-C4 179°; C2-O3-C4-C5 80°; C6-C7-C8-C9 180°; C7-C8-C9-C10 175°; C8-C9-C10-C11 -62°	2.67
4	C1-C2-O3-C4 76°; C2-O3-C4-C5 70°; C6-C7-C8-C9 178°; C7-C8-C9-C10 58°; C8-C9-C10-C11 55°	3.28
5	C1-C2-O3-C4 175°; C2-O3-C4-C5 78°; C6-C7-C8-C9 -164°; C7-C8-C9-C10 -66°; C8-C9-C10-C11 -60°	3.74

## C=C[C@H](O/C=C\c1ccc(F)cc1)SC

conformer	shape	relative energy (kJ/mol)
1	C1-C2-C3-O4 10°; C2-C3-O4-C5 171°; C3-O4-C5-C6 168°; C5-C6-C7-C8 11°; C2-C3-S14-C15 64°	0.00
2	C1-C2-C3-O4 6°; C2-C3-O4-C5 82°; C3-O4-C5-C6 -163°; C5-C6-C7-C8 -2°; C2-C3-S14-C15 -170°	5.54
3	C1-C2-C3-O4 9°; C2-C3-O4-C5 80°; C3-O4-C5-C6 171°; C5-C6-C7-C8 -173°; C2-C3-S14-C15 -170°	5.89
4	C1-C2-C3-O4 -126°; C2-C3-O4-C5 173°; C3-O4-C5-C6 157°; C5-C6-C7-C8 -166°; C2-C3-S14-C15 66°	6.19
5	C1-C2-C3-O4 -124°; C2-C3-O4-C5 74°; C3-O4-C5-C6 166°; C5-C6-C7-C8 -172°; C2-C3-S14-C15 -178°	8.29